# Conformers (calculated, isolated molecules, atoms numbered as in the SMILES, hydrogens last, machine-learned potential, ±0.1 kcal/mol)

## CC(=O)/N=C\C=C\C(N)=O

| conformer | shape | energy above the lowest (kcal/mol) |
| --- | --- | --- |
| 1 | C1-C2-N4-C5 -105°; N4-C5-C6-C7 178°; C6-C7-C8-N9 -177°; C7-C8-N9-H17 175° | 0.00 |
| 2 | C1-C2-N4-C5 -120°; N4-C5-C6-C7 180°; C6-C7-C8-N9 -24°; C7-C8-N9-H17 -174° | 0.24 |
| 3 | C1-C2-N4-C5 -95°; N4-C5-C6-C7 -37°; C6-C7-C8-N9 -179°; C7-C8-N9-H17 178° | 1.00 |

## CC(=O)/N=C/C=C/[C@H]1CO1

| conformer | shape | energy above the lowest (kcal/mol) |
| --- | --- | --- |
| 1 | C1-C2-N4-C5 -140°; N4-C5-C6-C7 -180°; C6-C7-C8-C9 149° | 0.00 |
| 2 | C1-C2-N4-C5 139°; N4-C5-C6-C7 179°; C6-C7-C8-C9 150° | 0.17 |
| 3 | C1-C2-N4-C5 141°; N4-C5-C6-C7 180°; C6-C7-C8-C9 -65° | 0.54 |
| 4 | C1-C2-N4-C5 -141°; N4-C5-C6-C7 -179°; C6-C7-C8-C9 -67° | 0.63 |
| 5 | C1-C2-N4-C5 -139°; N4-C5-C6-C7 -6°; C6-C7-C8-C9 -68° | 2.58 |

## CC(=O)/N=C\C=C\[C@H]1CO1

| conformer | shape | energy above the lowest (kcal/mol) |
| --- | --- | --- |
| 1 | C1-C2-N4-C5 115°; N4-C5-C6-C7 -179°; C6-C7-C8-C9 149° | 0.00 |
| 2 | C1-C2-N4-C5 -112°; N4-C5-C6-C7 -179°; C6-C7-C8-C9 -63° | 0.39 |
| 3 | C1-C2-N4-C5 110°; N4-C5-C6-C7 -177°; C6-C7-C8-C9 -69° | 0.84 |